Computed acidities (isolated molecules, 298.15 K, ±2 kJ/mol)

**CC(C)C1CC(C2CC2)OC1=O**

ion formed	atom	deprotonation enthalpy (kJ/mol)
CC(C)[C-]1CC(C2CC2)OC1=O	C	1536

**CC(C)C1CC(C=O)C(=O)O1**

ion formed	atom	deprotonation enthalpy (kJ/mol)
CC(C)C1C[C-](C=O)C(=O)O1	C	1403

**CC(C)C1CC(C=O)OC1=O**

ion formed	atom	deprotonation enthalpy (kJ/mol)
CC(C)C1C[C-](C=O)OC1=O	C	1481
CC(C)[C-]1CC(C=O)OC1=O	C	1501

**CC(C)C1CC(CN)OC1=O**

ion formed	atom	deprotonation enthalpy (kJ/mol)
CC(C)[C-]1CC(CN)OC1=O	C	1530
CC(C)C1CC(C[NH-])OC1=O	N	1605